Conformers of CN1C[C@H](C=O)CC1=O (calculated, gas phase, atoms numbered as in the SMILES, hydrogens last, ±0.4 kJ/mol)

| conformer | shape | ΔE (kJ/mol) |
| --- | --- | --- |
| 1 | C3-C4-C5-O6 8° | 0.0 |
| 2 | C3-C4-C5-O6 -1° | 2.4 |
| 3 | C3-C4-C5-O6 -126° | 3.3 |
| 4 | C3-C4-C5-O6 124° | 4.9 |